Conformers of CCC(=O)C#C[C@@H](Nc1c[nH]cc1Cl)[P@@](C)n1nccn1 (calculated, isolated molecules, atoms numbered as in the SMILES, hydrogens last, ±0.1 kcal/mol):

conformer: shape | energy above the lowest (kcal/mol)
1: C1-C2-C3-O4 0°; C6-C7-N8-C9 74°; C7-N8-C9-C10 -39°; C6-C7-P15-C16 79°; C7-P15-N17-N18 -45° | 0.00
2: C1-C2-C3-O4 -1°; C6-C7-N8-C9 -79°; C7-N8-C9-C10 25°; C6-C7-P15-C16 70°; C7-P15-N17-N18 104° | 0.88
3: C1-C2-C3-O4 -2°; C6-C7-N8-C9 -61°; C7-N8-C9-C10 89°; C6-C7-P15-C16 -43°; C7-P15-N17-N18 85° | 1.40
4: C1-C2-C3-O4 0°; C6-C7-N8-C9 -74°; C7-N8-C9-C10 -17°; C6-C7-P15-C16 -57°; C7-P15-N17-N18 76° | 1.46
5: C1-C2-C3-O4 1°; C6-C7-N8-C9 -66°; C7-N8-C9-C10 -18°; C6-C7-P15-C16 61°; C7-P15-N17-N18 127° | 1.47